Distorted molecules, calculated positions (Å) and forces (eV/Å, ±0.009). Atoms in the order of the SMILES, hydrogens last

O=C(O)[C@H](CO)CCO

Energy above the relaxed shape: 6.154 eV

Positions:
O1 0.079 -1.434 1.909
C2 0.846 -1.116 1.092
O3 2.246 -1.048 1.546
C4 0.743 -0.489 -0.498
C5 1.274 0.950 -0.469
O6 0.684 1.808 0.459
C7 -0.665 -0.986 -0.844
C8 -1.889 0.003 -0.130
O9 -1.838 1.391 -0.650
H10 2.065 -1.108 2.456
H11 1.497 -1.110 -0.954
H12 2.285 0.986 -0.264
H13 1.150 1.308 -1.425
H14 -0.264 1.893 0.204
H15 -0.845 -1.734 -0.782
H16 -0.736 -0.485 -1.964
H17 -1.778 -0.034 0.977
H18 -2.711 -0.576 -0.438
H19 -2.585 1.671 -0.347

Forces:
O1 -2.627 -0.791 0.649
C2 5.128 2.577 -1.899
O3 -1.922 0.176 -2.993
C4 -0.108 -3.180 4.811
C5 -2.322 -0.890 0.961
O6 -1.333 0.149 0.232
C7 5.338 34.800 -5.138
C8 3.828 -1.328 -0.260
O9 6.451 -5.077 -1.954
H10 0.235 -0.294 2.111
H11 0.212 -0.167 -0.600
H12 2.113 -0.539 0.510
H13 -0.353 0.993 -2.460
H14 0.878 0.045 0.203
H15 -6.411 -28.296 2.351
H16 -0.411 -2.009 2.184
H17 -0.065 0.295 -0.861
H18 -1.635 0.115 -0.411
H19 -6.992 3.421 2.563

CN(C)NC(=S)NC#N

Energy above the relaxed shape: 7.028 eV

Positions:
C1 1.770 -0.477 -0.253
N2 0.298 -0.459 0.062
C3 -0.320 -1.774 0.396
N4 -0.254 0.173 -0.798
C5 -0.908 1.101 -0.741
S6 -1.776 1.699 -2.074
N7 -0.913 1.701 0.622
C8 -1.448 2.824 0.928
N9 -2.238 3.711 1.310
H10 2.477 -1.305 0.729
H11 2.324 0.496 -0.417
H12 2.052 -1.108 -1.092
H13 -1.217 -1.628 0.559
H14 0.335 -2.347 1.426
H15 -0.012 -2.620 -0.323
H16 -0.378 -0.339 -1.852
H17 -0.251 1.144 1.079

Forces:
C1 2.607 -2.945 3.152
N2 7.735 -5.736 8.441
C3 12.505 -3.759 0.402
N4 3.547 -11.502 -12.586
C5 -11.114 16.259 1.451
S6 0.316 0.081 1.023
N7 0.592 -2.848 -4.405
C8 -6.174 6.524 3.110
N9 4.749 -4.463 -2.181
H10 -2.211 2.923 -2.550
H11 -1.303 -0.829 0.793
H12 -0.679 -0.118 -0.556
H13 -8.790 0.934 1.589
H14 -2.269 2.351 -2.669
H15 -1.047 1.570 0.271
H16 0.490 1.678 2.647
H17 1.044 -0.122 2.068

C[Si](C)(C)[C@H]1O[C@@H]1B(O)O

Energy above the relaxed shape: 0.269 eV

Positions:
C1 2.066 -0.820 0.474
Si2 1.033 0.083 -0.721
C3 1.123 -0.633 -2.438
C4 1.451 1.910 -0.745
C5 -0.757 -0.088 -0.120
O6 -1.191 -1.394 0.136
C7 -1.130 -0.437 1.244
B8 -2.536 -0.057 1.785
O9 -2.664 0.762 2.860
O10 -3.680 -0.544 1.145
H11 2.135 -0.318 1.464
H12 1.684 -1.837 0.640
H13 3.070 -0.918 0.102
H14 0.835 -1.714 -2.395
H15 2.151 -0.586 -2.810
H16 0.529 -0.125 -3.119
H17 2.475 2.096 -1.083
H18 0.752 2.487 -1.418
H19 1.331 2.367 0.275
H20 -1.527 0.443 -0.717
H21 -0.288 -0.634 1.933
H22 -3.571 0.937 3.092
H23 -3.367 -1.092 0.422

Forces:
C1 0.174 -0.438 1.192
Si2 -0.837 0.784 -0.192
C3 1.275 -1.787 1.413
C4 -0.775 0.901 0.215
C5 0.073 1.433 -1.872
O6 -0.147 -1.127 0.735
C7 0.528 -0.595 0.747
B8 -1.492 -0.150 -0.253
O9 0.472 -0.132 -0.099
O10 1.251 0.616 0.636
H11 -0.119 -0.250 -0.626
H12 0.040 0.238 -0.027
H13 0.564 -0.066 -0.157
H14 0.138 0.840 -0.164
H15 -0.053 -0.055 0.065
H16 -1.297 0.889 -1.265
H17 -0.131 0.002 0.040
H18 0.722 -0.619 0.569
H19 0.182 -0.449 -0.836
H20 0.421 0.099 0.417
H21 -0.576 0.112 -0.368
H22 -0.339 0.013 0.022
H23 -0.073 -0.259 -0.193

NC/C=C\CO[N+](=O)[O-]

Energy above the relaxed shape: 0.232 eV

Positions:
N1 0.059 2.167 1.263
C2 0.856 1.447 0.227
C3 0.005 1.045 -0.935
C4 -0.202 -0.188 -1.403
C5 0.395 -1.445 -0.863
O6 -0.640 -2.344 -0.385
N7 -1.188 -1.957 0.842
O8 -0.637 -1.069 1.451
O9 -2.155 -2.593 1.145
H10 0.582 2.538 1.936
H11 -0.602 1.463 1.646
H12 1.395 0.590 0.638
H13 1.604 2.161 -0.125
H14 -0.520 1.866 -1.410
H15 -0.873 -0.324 -2.242
H16 0.845 -2.043 -1.651
H17 1.122 -1.281 -0.076

Forces:
N1 -3.394 -3.298 -4.049
C2 0.161 0.572 0.684
C3 -0.170 0.222 0.281
C4 0.028 -0.065 0.017
C5 -0.047 0.031 0.042
O6 0.011 0.011 -0.026
N7 0.044 0.038 0.033
O8 -0.016 -0.018 -0.024
O9 -0.028 -0.018 0.002
H10 2.652 1.583 3.283
H11 0.720 0.993 -0.062
H12 -0.030 0.013 -0.031
H13 0.051 -0.058 -0.076
H14 -0.013 0.001 -0.028
H15 0.011 0.008 -0.020
H16 0.016 -0.016 -0.027
H17 0.007 0.001 0.002

C/C=C\P(C)(C)=O

Energy above the relaxed shape: 3.802 eV

Positions:
C1 0.180 2.215 1.484
C2 -0.847 1.657 0.665
C3 -0.995 0.516 -0.077
P4 0.622 -0.716 -0.321
C5 0.724 -0.765 -2.176
C6 -0.347 -2.140 0.357
O7 1.855 -0.290 0.424
H8 -0.065 2.286 2.469
H9 1.015 1.503 1.389
H10 0.473 3.231 1.204
H11 -1.807 2.150 0.630
H12 -1.880 0.207 -0.596
H13 1.029 0.098 -2.446
H14 -0.391 -1.218 -2.492
H15 1.372 -1.516 -2.277
H16 0.581 -2.853 -0.054
H17 -0.362 -2.323 1.422
H18 -0.999 -2.334 -0.260

Forces:
C1 3.099 -0.506 -1.997
C2 -4.006 -1.725 -2.272
C3 4.866 0.112 0.720
P4 -3.509 3.465 2.073
C5 -7.066 -5.763 4.095
C6 11.774 0.058 2.876
O7 -1.022 -0.913 -1.092
H8 -1.053 -0.006 2.827
H9 0.233 0.791 0.304
H10 0.031 -0.225 -0.325
H11 -0.252 0.756 0.430
H12 -0.433 0.201 -0.077
H13 1.617 5.878 -2.340
H14 3.004 1.765 0.381
H15 2.800 -2.818 -1.301
H16 -2.174 0.465 1.271
H17 -0.438 0.484 -0.099
H18 -7.475 -2.019 -5.472

CC(=O)OC[C@H](N)N=O

Energy above the relaxed shape: 6.781 eV

Positions:
C1 2.721 -0.831 -0.296
C2 1.427 -0.029 0.237
O3 1.558 1.449 0.252
O4 0.578 -0.795 0.490
C5 -0.531 -0.120 1.008
C6 -1.307 0.430 -0.234
N7 -2.681 0.887 0.459
N8 -1.612 -0.897 -1.018
O9 -1.136 -0.652 -2.098
H10 3.675 0.168 -0.660
H11 3.142 -1.222 0.624
H12 2.302 -1.162 -1.157
H13 -0.235 0.791 1.561
H14 -1.015 -0.965 1.452
H15 -0.775 1.205 -0.796
H16 -3.085 1.208 -0.409
H17 -2.982 0.153 0.726

Forces:
C1 1.915 7.622 2.321
C2 12.566 11.428 -3.857
O3 -2.074 -8.081 0.454
O4 -5.059 -4.013 2.156
C5 -2.028 1.623 -1.199
C6 -2.850 -2.025 4.653
N7 8.493 11.728 -6.830
N8 1.037 3.535 -0.050
O9 -0.158 -1.736 -1.566
H10 -3.153 -3.140 1.066
H11 0.024 -1.369 -0.774
H12 -0.150 -2.610 -2.354
H13 -0.103 -1.034 0.328
H14 -1.129 0.416 0.877
H15 -0.381 -0.424 0.020
H16 -1.241 0.070 0.502
H17 -5.710 -11.984 4.253

C=C(CCO)CO/C=C\CC(=O)O

Energy above the relaxed shape: 1.026 eV

Positions:
C1 3.192 1.204 -0.167
C2 2.306 0.355 0.357
C3 1.805 0.496 1.768
C4 0.291 0.496 1.924
O5 -0.190 -0.831 1.803
C6 1.800 -0.788 -0.471
O7 0.501 -0.451 -0.973
C8 -0.304 -1.508 -1.230
C9 -1.574 -1.347 -1.600
C10 -2.215 -0.005 -1.730
C11 -2.926 0.437 -0.477
O12 -2.710 0.049 0.645
O13 -3.851 1.380 -0.734
H14 3.560 1.078 -1.177
H15 3.573 2.042 0.401
H16 2.188 -0.331 2.374
H17 2.206 1.419 2.190
H18 -0.164 1.141 1.169
H19 0.038 0.897 2.910
H20 -1.081 -0.779 1.439
H21 1.720 -1.689 0.139
H22 2.466 -0.972 -1.316
H23 0.270 -2.784 -1.073
H24 -2.164 -2.234 -1.772
H25 -2.926 0.034 -2.553
H26 -1.458 0.758 -1.926
H27 -4.222 1.637 0.120

Forces:
C1 0.008 0.003 -0.009
C2 -0.025 0.024 0.005
C3 0.010 0.011 -0.007
C4 -0.006 -0.022 0.002
O5 0.002 0.023 -0.003
C6 0.145 0.039 0.067
O7 -0.049 -0.576 -0.027
C8 1.770 -3.431 0.486
C9 0.091 -0.381 0.017
C10 0.039 0.062 0.010
C11 -0.026 0.008 0.064
O12 0.006 0.003 -0.022
O13 0.009 0.000 -0.005
H14 -0.005 -0.002 0.008
H15 0.007 -0.001 0.000
H16 -0.001 -0.004 -0.001
H17 0.001 0.000 0.002
H18 -0.002 0.010 -0.001
H19 -0.006 0.003 0.007
H20 0.012 -0.011 0.004
H21 -0.026 0.023 -0.032
H22 -0.032 -0.004 0.004
H23 -1.915 4.231 -0.536
H24 -0.010 0.011 -0.011
H25 0.012 -0.015 -0.001
H26 -0.015 0.002 -0.004
H27 0.006 -0.008 -0.017

CSNC(=S)NC(C)C

Energy above the relaxed shape: 7.522 eV

Positions:
C1 -0.091 3.182 -0.975
S2 -0.843 2.680 0.743
N3 -1.866 1.388 -0.007
C4 -1.566 0.197 -0.365
S5 -2.391 -0.655 -1.133
N6 -0.238 -0.365 0.049
C7 0.327 -1.548 0.028
C8 1.939 -1.455 -0.012
C9 -0.296 -2.446 1.255
H10 0.590 2.371 -1.221
H11 -0.671 3.779 -1.570
H12 0.748 4.239 -0.515
H13 -2.732 1.522 -0.335
H14 0.282 0.648 0.596
H15 -0.024 -1.963 -0.909
H16 2.204 -0.936 1.039
H17 2.358 -2.291 -0.257
H18 2.237 -0.757 -0.822
H19 -1.274 -2.359 1.148
H20 0.387 -2.141 2.200
H21 0.266 -3.376 1.049

Forces:
C1 4.268 2.225 5.910
S2 -0.896 -1.196 -3.580
N3 3.683 4.458 3.846
C4 13.500 1.074 7.202
S5 -10.143 -9.575 -8.930
N6 -1.699 13.510 2.465
C7 1.792 -4.488 0.721
C8 -4.175 6.756 2.787
C9 9.795 0.468 -0.271
H10 -0.511 0.296 -0.737
H11 -1.839 0.414 -1.760
H12 -2.089 -3.197 -1.229
H13 -4.019 2.064 -1.047
H14 -1.413 -4.351 -1.662
H15 0.079 -1.006 -0.370
H16 -0.043 -1.535 -2.356
H17 2.521 -5.248 -0.521
H18 -0.411 -0.067 0.583
H19 -4.314 -0.089 0.437
H20 -2.589 0.011 -1.585
H21 -1.497 -0.526 0.097